Relaxed molecules, computed positions (pm). Atoms in the order of the SMILES, hydrogens last

20
C7H11BrO
Br -40.6 86.8 276.8
C -121.8 -45.3 155.7
C -24.3 -159.3 132.2
C 75.3 -101.1 31.9
C -8.2 -7.0 -57.9
C 63.2 122.2 -84.9
C 142.1 142.2 -206.1
O 12.0 200.7 -192.8
C -141.9 14.7 17.3
H -213.7 -73.7 205.9
H 21.5 -196.5 223.5
H -80.5 -241.2 86.3
H 151.2 -43.8 85.1
H 126.4 -178.0 -25.7
H -28.3 -53.7 -154.3
H 88.9 180.4 3.2
H 148.4 61.8 -278.4
H 223.9 213.1 -206.3
H -172.3 119.1 19.9
H -221.7 -41.4 -31.7

Bonds of each atom but hydrogen, with their lengths:
Br1: C2 196.7
C2: Br1 196.7, C3 151.8, C9 152.2, H10 108.5
C3: C2 151.8, C4 152.9, H11 108.7, H12 109.4
C4: C3 152.9, C5 154.6, H13 109.0, H14 108.8
C5: C4 154.6, C6 150.1, C9 154.9, H15 109.0
C6: C5 150.1, C7 146.0, O8 142.9, H16 108.7
C7: C6 146.0, O8 143.3, H17 108.3, H18 108.3
O8: C6 142.9, C7 143.3
C9: C2 152.2, C5 154.9, H19 108.8, H20 109.2

SMILES: Br[C@@H]1CC[C@H]([C@H]2CO2)C1

25
C9H15N
C -200.7 252.9 -178.9
C -169.9 217.6 -67.8
C -128.5 174.7 65.7
C 18.3 131.7 70.0
C 49.1 12.0 -20.2
C 199.7 -17.7 -17.5
N 245.1 -125.5 -104.4
C -32.4 -109.6 16.5
C -116.9 -164.5 -71.1
C -14.2 -167.5 154.0
H -229.2 284.5 -276.1
H -145.1 256.5 135.7
H -192.2 91.9 97.2
H 80.9 215.7 39.3
H 45.1 108.4 173.3
H 22.6 39.7 -122.7
H 253.3 73.0 -45.7
H 230.6 -41.2 84.6
H 225.6 -102.1 -201.0
H 192.1 -209.7 -85.3
H -130.4 -122.0 -169.6
H -175.2 -252.2 -46.0
H -40.6 -95.1 231.4
H -76.7 -255.5 167.4
H 89.6 -196.1 171.7

Bonds of each atom but hydrogen, with their lengths:
C1: C2 120.6, H11 106.1
C2: C1 120.6, C3 146.2
C3: C2 146.2, C4 153.0, H12 108.9, H13 109.1
C4: C3 153.0, C5 153.0, H14 109.2, H15 109.2
C5: C4 153.0, C6 153.5, C8 150.9, H16 109.4
C6: C5 153.5, N7 145.7, H17 109.1, H18 109.2
N7: C6 145.7, H19 101.3, H20 101.3
C8: C5 150.9, C9 133.5, C10 150.3
C9: C8 133.5, H21 108.1, H22 108.3
C10: C8 150.3, H23 109.2, H24 108.8, H25 109.1

Double bond: C8=C9
Triple bond: C1#C2

SMILES: C#CCC[C@@H](CN)C(=C)C

16
C5H8ClNO
N -237.1 169.9 131.5
C -164.5 80.3 139.9
C -69.2 -30.6 145.7
C 67.2 7.4 87.4
C 57.7 63.0 -53.8
Cl 224.9 93.4 -112.7
C -11.8 -29.2 -152.3
O 41.4 -159.8 -151.1
H -111.7 -115.2 91.7
H -57.7 -60.9 249.6
H 115.7 81.3 151.0
H 129.3 -81.9 86.1
H 8.1 159.9 -54.3
H -116.8 -38.2 -124.5
H -7.6 15.1 -251.9
H 132.2 -154.4 -182.2

Bonds of each atom but hydrogen, with their lengths:
N1: C2 115.6
C2: N1 115.6, C3 146.3
C3: C2 146.3, C4 153.1, H9 109.0, H10 108.8
C4: C3 153.1, C5 152.0, H11 108.9, H12 108.8
C5: C4 152.0, Cl6 179.9, C7 151.8, H13 108.9
Cl6: C5 179.9
C7: C5 151.8, O8 141.0, H14 109.0, H15 109.1
O8: C7 141.0, H16 96.1

Triple bond: N1#C2

SMILES: N#CCC[C@@H](Cl)CO

14
C4H4F3NO2
O -262.5 -221.5 101.2
C -138.2 -204.9 52.9
C -77.0 -87.9 29.2
C 57.6 -87.8 -22.4
N 131.8 12.7 -51.0
O 60.6 133.4 -23.8
C 140.9 238.6 -54.0
F 175.4 241.2 -181.9
F 71.1 347.7 -26.5
F 252.1 240.0 18.1
H -302.6 -135.6 117.5
H -89.9 -299.8 34.0
H -126.3 6.5 48.0
H 106.9 -182.4 -41.2

Bonds of each atom but hydrogen, with their lengths:
O1: C2 134.4, H11 96.2
C2: O1 134.4, C3 134.1, H12 108.1
C3: C2 134.1, C4 144.2, H13 108.1
C4: C3 144.2, N5 128.2, H14 108.3
N5: C4 128.2, O6 142.8
O6: N5 142.8, C7 135.7
C7: O6 135.7, F8 132.5, F9 132.4, F10 132.5
F8: C7 132.5
F9: C7 132.4
F10: C7 132.5

Double bonds: C2=C3, C4=N5

SMILES: O/C=C/C=N\OC(F)(F)F